Geometry, computed (gas phase, Å, at the energy minimum):

30
C12H14BrClFN
C 1.498 -0.092 2.675
H 0.086 1.457 3.233
H 2.091 -0.006 3.585
C -2.312 0.542 -1.465
H -2.074 -3.105 -2.446
H 0.775 -0.892 2.836
C 2.391 -0.453 1.495
N -3.445 -0.151 -1.613
H 3.187 0.287 1.375
C -0.019 1.174 1.115
H -0.178 1.936 -1.543
C 0.884 0.827 -0.070
H -0.843 0.465 1.179
F 0.628 -1.509 0.356
H 2.864 -1.423 1.645
H 2.208 -0.775 -0.637
C -1.036 0.006 -1.631
H 1.673 1.584 -0.112
H 1.487 2.041 2.348
C -2.107 -2.065 -2.158
H -2.426 1.586 -1.198
C -0.942 -1.334 -1.998
H 0.022 -1.790 -2.167
C 0.148 0.908 -1.417
C 1.587 -0.499 0.214
Br 1.458 0.689 -2.867
C -3.329 -1.434 -1.951
C 0.767 1.221 2.416
Cl -0.787 2.784 0.875
H -4.256 -1.980 -2.074
SMILES: F[C@@H]1CCC[C@@H](Cl)[C@@H]1[C@@H](Br)c1cccnc1

30
C12H14BrClFN
H -0.238 -2.070 -1.857
H -2.139 1.243 2.367
H -2.631 3.341 1.093
N 2.279 -3.404 0.773
H 1.560 -5.279 0.342
C 2.175 -2.102 0.502
H 0.279 2.175 -1.819
Cl -0.943 -1.134 1.620
C -1.862 1.346 1.319
C 1.231 -0.082 -0.616
H -2.665 0.894 0.729
C 0.548 -3.795 -0.845
H -0.882 0.156 -1.022
C -0.018 2.097 -0.777
H -1.074 3.935 -0.814
H -0.073 -4.511 -1.363
H 1.989 0.404 -0.007
C -1.695 2.807 0.934
C -0.120 0.617 -0.386
Br 1.862 0.238 -2.468
H -2.057 2.521 -1.172
C 1.467 -4.226 0.109
H 0.208 0.897 1.731
C 0.457 -2.441 -1.115
H -0.942 3.278 1.569
F 1.026 2.657 -0.026
C -1.268 2.904 -0.520
C 1.277 -1.562 -0.413
C -0.590 0.542 1.079
H 2.841 -1.446 1.052
SMILES: F[C@@H]1CCC[C@@H](Cl)[C@@H]1[C@H](Br)c1cccnc1

30
C12H14BrClFN
H 3.585 1.915 1.004
F 1.224 -1.921 0.968
C 0.144 1.630 0.748
H 1.493 2.212 2.281
C -2.622 -0.044 -1.124
H 1.489 3.295 0.892
H -1.280 -3.082 -2.954
Br -2.605 0.295 2.052
C -1.638 -2.220 -2.410
Cl -0.038 1.870 -1.030
C 0.092 0.156 1.148
C 1.465 2.247 1.188
H -0.698 2.157 1.189
C -2.531 -1.337 -3.000
N -3.027 -0.266 -2.374
C -1.238 -0.594 0.963
C 1.264 -0.593 0.527
C 2.587 0.007 0.953
H 2.680 1.625 -0.469
H -2.873 -1.496 -4.014
H 1.170 -0.621 -0.559
H -3.043 0.825 -0.637
H 3.397 -0.542 0.475
C -1.716 -0.856 -0.441
H -0.540 -2.648 -0.608
C 2.659 1.494 0.614
H -1.121 -1.551 1.461
H 0.266 0.158 2.230
C -1.229 -1.978 -1.106
H 2.683 -0.137 2.032
SMILES: F[C@@H]1CCC[C@@H](Cl)[C@H]1[C@@H](Br)c1cccnc1

47
C16H24ClN3O2S
C 1.864 0.696 -0.533
H 2.020 2.759 -1.184
C -0.403 3.028 0.225
H -1.498 3.003 0.298
O 0.566 -4.203 -1.501
H 1.475 -3.914 0.341
H -0.616 -0.283 -3.453
H -3.236 -2.516 -0.203
H 2.988 0.019 1.196
H 0.829 -0.083 3.070
H 2.918 1.614 -2.170
H 3.959 0.862 -0.012
N -0.359 -0.914 -1.440
C -1.941 0.055 0.148
H -1.792 -0.797 0.812
H 1.173 1.719 -2.342
H -1.033 3.816 2.738
H -2.567 -2.237 -1.831
H 0.588 -0.099 0.954
C 0.203 -2.938 -1.733
C 2.989 0.846 0.484
C -3.363 -1.976 -1.139
C -0.629 2.423 4.350
H 2.873 1.774 1.044
H 1.962 -0.285 -1.005
C 0.333 0.864 3.164
H -4.321 -2.247 -1.578
H -0.060 3.976 0.639
S -3.441 -0.201 -0.823
C 1.990 1.759 -1.619
H -0.887 1.046 -1.435
N 0.243 1.930 0.916
C -0.357 -1.077 -2.776
Cl 0.165 -3.178 -4.515
N -0.017 -2.045 -0.777
H -0.130 3.016 -0.824
C 0.512 0.687 0.201
H -0.231 -4.393 0.405
O -0.054 1.207 4.432
H -2.128 0.928 0.771
H 1.004 -5.578 -0.102
C 0.711 -4.535 -0.123
H -0.995 2.839 5.270
C 0.002 -2.386 -3.012
C 0.006 1.857 2.283
C -0.629 2.879 3.074
C -0.682 0.281 -0.686
SMILES: COc1nn([C@@H](CSC)[C@@H](C(C)C)N(C)c2ccoc2)cc1Cl

47
C16H24ClN3O2S
H 1.131 0.543 0.986
C 1.900 3.220 -0.431
O 3.826 -1.836 -1.596
H -0.039 -0.103 -2.549
H 1.199 3.934 2.098
H -2.625 0.756 1.377
H 4.924 -1.936 0.145
H -5.028 -3.189 -1.979
C 3.215 -0.510 0.093
S -0.963 0.117 2.955
C 0.642 1.073 0.168
H -4.754 -1.894 -0.781
H -1.982 -1.903 2.083
H 1.329 0.878 -3.115
C 1.146 2.863 1.905
H -1.845 -1.875 3.850
C -0.844 0.680 0.192
H -3.124 -0.938 3.060
H 0.741 -1.694 0.546
C 0.811 2.600 0.437
N 1.284 0.634 -1.058
C -0.956 -2.901 -0.246
H -0.134 3.102 0.199
O -3.173 -3.167 -1.206
C 2.734 -1.114 -2.007
C 4.087 -1.458 -0.330
H 0.425 2.434 2.599
H 1.678 3.149 -1.493
C 0.594 0.762 -2.317
C -2.183 -2.406 -0.729
H 2.384 -1.311 -3.002
H 2.857 2.725 -0.260
H -1.362 1.229 -0.598
N -1.029 -0.720 -0.146
C -2.097 -1.287 2.971
H -4.077 -1.741 -2.412
C 2.319 -0.276 -1.010
N -2.234 -1.084 -0.661
H 2.122 2.434 2.142
Cl -0.463 -4.534 -0.166
C -1.571 1.002 1.500
C -4.328 -2.444 -1.619
C -0.245 -1.783 0.126
H -0.030 1.654 -2.310
H 2.013 4.274 -0.175
H -1.505 2.068 1.708
H 3.225 -0.027 1.054
SMILES: COc1nn([C@@H](CSC)[C@H](C(C)C)N(C)c2ccoc2)cc1Cl

27
C12H12O3
H -2.557 3.962 -1.339
H 0.549 2.268 0.204
H 1.004 0.333 2.500
C -0.459 -0.211 1.023
C -0.388 3.722 -0.972
O -1.438 5.335 -2.305
H -2.404 0.524 1.617
C 0.753 -0.354 1.702
H 1.853 -3.668 -1.877
H 1.049 -4.718 -0.683
C -1.571 4.373 -1.577
C 0.124 -2.138 -0.334
H 2.803 -4.843 -0.941
H -0.139 -2.818 -1.128
C -1.420 0.906 1.352
H -1.685 -1.013 -0.540
H 2.574 -1.487 1.905
C 1.960 -4.161 -0.909
H -1.029 1.489 2.188
O 2.254 -3.227 0.112
C 1.638 -1.369 1.379
C -1.587 1.803 0.143
H 0.544 4.239 -1.163
C 1.326 -2.267 0.357
C -0.754 -1.111 0.005
C -0.388 2.612 -0.217
O -2.615 1.820 -0.503
SMILES: COc1ccc(CC(=O)/C=C\C=O)cc1